# Fish of single atoms of H, H14, calculated

Start (Å):
H (1.74, 0.45, -0.10); H (0.98, 0.67, 0.03); H (0.14, 1.12, -0.05); H (-0.51, 0.75, -0.01); H (-1.22, 0.26, 0.04); H (-1.91, -0.32, 0.01); H (-2.42, -0.87, -0.08); H (-2.47, -0.05, 0.05); H (-2.57, 0.87, -0.05); H (-1.85, 0.48, 0.03); H (-0.49, -0.73, -0.00); H (0.10, -1.20, 0.01); H (0.94, -0.85, -0.08); H (1.70, -0.38, 0.06)

Relaxed: 7 H2 (hydrogen)
Energy released: 487 kcal/mol, ±2%

Relaxed positions (Å):
H 4.40 1.80 -0.34
H 3.76 2.18 -0.29
H 0.81 2.74 -0.25
H 0.21 2.31 -0.19
H -2.20 0.81 0.06
H -3.82 -2.09 -0.13
H -3.66 -2.82 -0.16
H -5.70 -0.20 -0.03
H -6.30 0.21 0.13
H -2.94 0.81 0.09
H -0.06 -1.18 0.27
H 0.34 -1.80 0.30
H 3.33 -1.44 0.30
H 3.97 -1.15 0.08

# Star of single atoms of S, S21

Start (Å):
S 0.01 7.72 0.04
S -0.67 5.62 -0.07
S -1.45 3.52 -0.04
S -2.06 1.40 0.02
S -2.70 -0.72 -0.03
S -3.41 -2.94 -0.04
S -4.16 -4.92 0.09
S -2.13 -4.41 0.06
S -0.15 -3.13 0.05
S 1.70 -1.84 -0.03
S 3.44 -0.52 -0.09
S 5.09 0.84 0.10
S 7.00 2.22 0.04
S 3.37 2.44 -0.02
S 1.11 2.37 -0.03
S -3.25 2.49 0.02
S -5.53 2.40 0.03
S -5.18 0.79 -0.01
S 1.96 -4.34 -0.00
S 3.82 -5.63 0.08
S 3.43 -2.79 0.11

Relaxed: S11, S4 and 2 S3
Energy released: 21.7 eV, ±2%

Relaxed positions (Å):
S (-0.80, 5.24, -0.06); S (1.03, 4.64, 0.08); S (-1.47, 1.94, -0.28); S (0.22, -0.06, 1.53); S (0.34, -2.00, 1.84); S (-3.19, -2.98, 0.46); S (-4.24, -1.73, -0.80); S (-3.59, -3.59, -1.47); S (0.01, -4.93, -0.79); S (-0.11, -3.10, -1.45); S (1.18, 1.52, -2.43); S (2.90, 1.92, -1.68); S (4.24, 0.56, -1.82); S (2.92, 2.64, 1.85); S (1.15, 3.35, 1.69); S (-1.14, 0.00, -0.12); S (-3.09, 2.27, 1.22); S (-3.60, 0.55, 1.88); S (2.27, -2.49, 0.78); S (3.47, -1.03, 1.11); S (1.72, -2.16, -1.28)

Heated to 2200 K, 1.5 ps at each temperature: S7, S4, 2 S3 and 2 S2

# Wheel of single atoms of Si, Si27

Start (Å):
Si (7.00, -0.03, 0.05); Si (6.47, 2.28, -0.00); Si (5.29, 4.20, -0.06); Si (3.45, 6.08, 0.04); Si (1.06, 6.66, 0.03); Si (-1.11, 6.70, -0.01); Si (-3.58, 6.09, 0.00); Si (-5.18, 4.31, -0.07); Si (-6.40, 2.26, 0.04); Si (-6.96, 0.02, -0.06); Si (-6.36, -2.36, -0.10); Si (-5.28, -4.37, -0.02); Si (-3.45, -6.04, 0.05); Si (-1.20, -6.57, -0.00); Si (1.17, -6.68, 0.01); Si (3.57, -6.08, -0.04); Si (5.26, -4.38, -0.06); Si (6.30, -2.40, 0.05); Si (-4.65, -0.11, -0.04); Si (-2.36, -0.10, -0.04); Si (0.08, -0.19, -0.09); Si (2.34, 0.05, -0.01); Si (4.73, -0.03, 0.03); Si (0.00, -4.67, 0.04); Si (-0.05, -2.26, 0.05); Si (0.06, 2.33, 0.04); Si (-0.04, 4.65, 0.04)

Relaxed: Si27
Energy released: 616 kcal/mol, ±2%